## Calculated conformers of C=CCCC(OC)OC (gas phase, atoms numbered as in the SMILES, hydrogens last, from a machine-learned potential, ±0.004 eV)

| conformer | shape | relative energy (eV) |
| --- | --- | --- |
| 1 | C1-C2-C3-C4 119°; C2-C3-C4-C5 -63°; C3-C4-C5-O6 169°; C4-C5-O6-C7 58°; C4-C5-O8-C9 169° | 0.000 |
| 2 | C1-C2-C3-C4 120°; C2-C3-C4-C5 -180°; C3-C4-C5-O6 -179°; C4-C5-O6-C7 -171°; C4-C5-O8-C9 -60° | 0.007 |
| 3 | C1-C2-C3-C4 1°; C2-C3-C4-C5 -179°; C3-C4-C5-O6 -55°; C4-C5-O6-C7 -59°; C4-C5-O8-C9 -171° | 0.007 |
| 4 | C1-C2-C3-C4 117°; C2-C3-C4-C5 175°; C3-C4-C5-O6 -169°; C4-C5-O6-C7 -61°; C4-C5-O8-C9 -169° | 0.014 |
| 5 | C1-C2-C3-C4 111°; C2-C3-C4-C5 59°; C3-C4-C5-O6 175°; C4-C5-O6-C7 171°; C4-C5-O8-C9 61° | 0.019 |